Heats of reaction, computed (gas phase, 298.15 K, ±0.4 to 0.9 kcal/mol):

reaction: type; reaction enthalpy (kcal/mol)
C#CCC(=O)c1cccc(C=C)c1 + methanol, CO → C#CCC(O)(OC)c1cccc(C=C)c1: addition of methanol to the carbonyl group; -9.9
C#CCC(=O)c1cccc(C=C)c1 + hydroxylamine, NO → C#CCC(=NO)c1cccc(C=C)c1 + water, O: oxime formation; -9.9
C#CCC(=O)c1cccc(C=C)c1 + methane, C → propyne, C#CC + C=Cc1cccc(C(C)=O)c1: exchange of groups with methane; -0.2
C#CCC(=O)c1cccc(C=C)c1 + 1,3-butadiene, C=CC=C → C#CCC(=O)c1cccc(C2CC=CCC2)c1: Diels-Alder reaction with 1,3-butadiene; -37.8
FCc1cccc(Cl)c1 + methane, C → fluoromethane, CF + Cc1cccc(Cl)c1: exchange of groups with methane; 3.4
FCc1cccc(Cl)c1 + chlorine, ClCl → FC(Cl)c1cccc(Cl)c1 + hydrogen chloride, Cl: chlorination of a saturated carbon; -30.2
FCc1cccc(Cl)c1 + nitric acid, O[N+](=O)[O-] → O=[N+]([O-])c1c(Cl)cccc1CF + water, O: nitration of the aromatic ring with nitric acid; -22.4
FCc1cccc(Cl)c1 + nitric acid, O[N+](=O)[O-] → O=[N+]([O-])c1cc(Cl)cc(CF)c1 + water, O: nitration of the aromatic ring with nitric acid; -28.8
O=C(O)COc1cccc(C(F)(F)F)c1 + chlorine, ClCl → O=C(O)COc1cccc(C(F)(F)F)c1Cl + hydrogen chloride, Cl: chlorination of the aromatic ring; -23.7
O=C(O)COc1cccc(C(F)(F)F)c1 + methane, C → CCOc1cccc(C(F)(F)F)c1 + formic acid, O=CO: exchange of groups with methane; 4.2
O=C(O)COc1cccc(C(F)(F)F)c1 + methane, C → acetic acid, CC(=O)O + COc1cccc(C(F)(F)F)c1: exchange of groups with methane; 0.0
O=C(O)COc1cccc(C(F)(F)F)c1 + chlorine, ClCl → O=C(O)COc1ccc(Cl)c(C(F)(F)F)c1 + hydrogen chloride, Cl: chlorination of the aromatic ring; -25.6
COc1coc(CO)n1 + chlorine, ClCl → COc1coc(C(O)Cl)n1 + hydrogen chloride, Cl: chlorination of a saturated carbon; -31.0
COc1coc(CO)n1 + nitric acid, O[N+](=O)[O-] → COc1nc(CO)oc1[N+](=O)[O-] + water, O: nitration of the aromatic ring with nitric acid; -23.1
COc1coc(CO)n1 + chlorine, ClCl → COc1nc(CO)oc1Cl + hydrogen chloride, Cl: chlorination of the aromatic ring; -24.2
COc1coc(CO)n1 + methane, C → methanol, CO + COc1coc(C)n1: exchange of groups with methane; 3.5
C=Cc1cc(B(O)O)no1 + chlorine, ClCl → C=Cc1onc(B(O)O)c1Cl + hydrogen chloride, Cl: chlorination of the aromatic ring; -24.6
C=Cc1cc(B(O)O)no1 + water, O → OCCc1cc(B(O)O)no1: addition of water to the C=C bond; -7.3
C=Cc1cc(B(O)O)no1 + hydrogen, [H][H] → CCc1cc(B(O)O)no1: hydrogenation of the C=C bond; -28.7
C=Cc1cc(B(O)O)no1 + methane, C → ethylene, C=C + Cc1cc(B(O)O)no1: exchange of groups with methane; 6.1
CP(C)C(O)C(O)CO + chlorine, ClCl → CP(CCl)C(O)C(O)CO + hydrogen chloride, Cl: chlorination of a saturated carbon; -26.0
CP(C)C(O)C(O)CO + chlorine, ClCl → CP(C)C(O)C(O)(Cl)CO + hydrogen chloride, Cl: chlorination of a saturated carbon; -34.0
CP(C)C(O)C(O)CO → CP(C)C(O)C(O)C=O + hydrogen, [H][H]: loss of hydrogen from the alcohol; 17.9
CP(C)C(O)C(O)CO + methane, C → CC(O)P(C)C + ethylene glycol, OCCO: exchange of groups with methane; 8.2
C=CC(P(C)C)S(C)=O + chlorine, ClCl → C=CC(P(C)C)S(=O)CCl + hydrogen chloride, Cl: chlorination of a saturated carbon; -24.7
C=CC(P(C)C)S(C)=O + hydrogen chloride, Cl → CP(C)C(CCCl)S(C)=O: addition of hydrogen chloride to the C=C bond; -13.8
C=CC(P(C)C)S(C)=O + hydrogen chloride, Cl → CC(Cl)C(P(C)C)S(C)=O: addition of hydrogen chloride to the C=C bond; -13.0
C=CC(P(C)C)S(C)=O + hydrogen bromide, Br → CC(Br)C(P(C)C)S(C)=O: addition of hydrogen bromide to the C=C bond; -14.0
C#Cc1ccnc(SC)n1 + chlorine, ClCl → C#Cc1cc(Cl)nc(SC)n1 + hydrogen chloride, Cl: chlorination of the aromatic ring; -30.5
C#Cc1ccnc(SC)n1 + chlorine, ClCl → C#Cc1ccnc(SCCl)n1 + hydrogen chloride, Cl: chlorination of a saturated carbon; -24.3
C#Cc1ccnc(SC)n1 + nitric acid, O[N+](=O)[O-] → C#Cc1cc([N+](=O)[O-])nc(SC)n1 + water, O: nitration of the aromatic ring with nitric acid; -26.4
C#Cc1ccnc(SC)n1 + hydrogen, [H][H] → C=Cc1ccnc(SC)n1: hydrogenation of the C#C bond to C=C; -45.0
[N-]=[N+]=NCC(F)F + chlorine, ClCl → [N-]=[N+]=NCC(F)(F)Cl + hydrogen chloride, Cl: chlorination of a saturated carbon; -28.9
[N-]=[N+]=NCC(F)F + methane, C → CCN=[N+]=[N-] + FCF: exchange of groups with methane; 6.4
[N-]=[N+]=NCC(F)F + hydrogen, [H][H] → NCC(F)F + nitrogen, N#N: reduction of the azide with hydrogen; -79.0
[N-]=[N+]=NCC(F)F + chlorine, ClCl → [N-]=[N+]=NC(Cl)C(F)F + hydrogen chloride, Cl: chlorination of a saturated carbon; -26.6
CC(C)(C)c1cccc(CCS(C)(=O)=O)c1 + chlorine, ClCl → CC(C)(C)c1cc(Cl)cc(CCS(C)(=O)=O)c1 + hydrogen chloride, Cl: chlorination of the aromatic ring; -29.4
CC(C)(C)c1cccc(CCS(C)(=O)=O)c1 + methane, C → isobutane, CC(C)C + Cc1cccc(CCS(C)(=O)=O)c1: exchange of groups with methane; 3.7
CC(C)(C)c1cccc(CCS(C)(=O)=O)c1 + chlorine, ClCl → CC(C)(C)c1cccc(CC(Cl)S(C)(=O)=O)c1 + hydrogen chloride, Cl: chlorination of a saturated carbon; -25.1
CC(C)(C)c1cccc(CCS(C)(=O)=O)c1 + methane, C → CCS(C)(=O)=O + Cc1cccc(C(C)(C)C)c1: exchange of groups with methane; 4.6
CC(=O)Nc1cc(C=O)cc(OC(C)=O)c1 + methane, C → ethane, CC + CC(=O)Oc1cc(C=O)cc(NC=O)c1: exchange of groups with methane; 8.9
CC(=O)Nc1cc(C=O)cc(OC(C)=O)c1 + hydroxylamine, NO → CC(=O)Nc1cc(C=NO)cc(OC(C)=O)c1 + water, O: oxime formation; -12.4
CC(=O)Nc1cc(C=O)cc(OC(C)=O)c1 + chlorine, ClCl → CC(=O)Nc1cc(OC(C)=O)cc(C=O)c1Cl + hydrogen chloride, Cl: chlorination of the aromatic ring; -26.7
CC(=O)Nc1cc(C=O)cc(OC(C)=O)c1 + hydrogen cyanide, C#N → CC(=O)Nc1cc(OC(C)=O)cc(C(O)C#N)c1: addition of hydrogen cyanide to the carbonyl group; -9.1
NCC=NCN + hydrogen, [H][H] → NCCNCN: hydrogenation of the C=N bond; -21.1
NCC=NCN + methane, C → CC=NCN + methylamine, CN: exchange of groups with methane; 3.4
NCC=NCN + methane, C → C=NCN + ethylamine, CCN: exchange of groups with methane; 7.5
NCC=NCN + chlorine, ClCl → NCN=CC(N)Cl + hydrogen chloride, Cl: chlorination of a saturated carbon; -35.0